**Electron affinities of radicals (computed, gas phase, 298.15 K, from a machine-learned potential, ±1.8 kJ/mol)**

radical: anion, electron affinity (kJ/mol)
[NH]CC(N)CCC(=O)O: [NH-]CC(N)CCC(=O)O, 156.9
NCC(N)C[CH]C(=O)O: NCC(N)C[CH-]C(=O)O, 194.6
NCC(N)CCC([O])=O: NCC(N)CCC(=O)[O-], 351.8
[NH]CC(N)CN: [NH-]CC(N)CN, 107.1
[NH]C(CN)CN: [NH-]C(CN)CN, 123.1
NCC([O])CC=O: NCC([O-])CC=O, 254.1
NCC(O)[CH]C=O: NCC(O)[CH-]C=O, 227.0